**Electron affinities of radicals, calculated (isolated molecules, 298.15 K, ±0.5 kcal/mol)**

radical,anion,electron affinity (kcal/mol)
CO[SiH2]c1ccc([NH])cc1,CO[SiH2]c1ccc([NH-])cc1,48.9